Computed conformers of Cc1cc(C)c(Br)c(O[C@]2(CCO)C[C@H](Br)SCS2)c1C (isolated molecules, atoms numbered as in the SMILES, hydrogens last, machine-learned potential, ±0.1 kcal/mol)

conformer: shape | relative energy (kcal/mol)
1: C6-C8-O9-C10 89°; C8-O9-C10-C11 -151°; O9-C10-C11-C12 -43°; C10-C11-C12-O13 81°; C11-C12-O13-H33 -52° | 0.00
2: C6-C8-O9-C10 -94°; C8-O9-C10-C11 171°; O9-C10-C11-C12 -62°; C10-C11-C12-O13 78°; C11-C12-O13-H33 -56°; O9 on C10 equatorial; C11 on C10 axial; Br16 on C15 equatorial | 0.26
3: C6-C8-O9-C10 -90°; C8-O9-C10-C11 136°; O9-C10-C11-C12 44°; C10-C11-C12-O13 174°; C11-C12-O13-H33 74°; O9 on C10 equatorial; C11 on C10 axial; Br16 on C15 equatorial | 0.46
4: C6-C8-O9-C10 -97°; C8-O9-C10-C11 -160°; O9-C10-C11-C12 -58°; C10-C11-C12-O13 -77°; C11-C12-O13-H33 175° | 0.82
5: C6-C8-O9-C10 -91°; C8-O9-C10-C11 -101°; O9-C10-C11-C12 -60°; C10-C11-C12-O13 -85°; C11-C12-O13-H33 174°; O9 on C10 equatorial; C11 on C10 axial; Br16 on C15 equatorial | 1.20